Computed forces (eV/Å, ±0.009) and positions (Å), distorted molecules. Atoms in the order of the SMILES, hydrogens last

**C=C[C@H](Br)OC(=O)CC#CC**

Energy above the relaxed shape: 0.250 eV

atom Fx Fy Fz x y z
C1 0.009 -0.150 0.070 -1.126 -4.259 -0.552
C2 -0.609 0.777 -0.713 -0.020 -3.546 -0.359
C3 4.629 -2.301 3.239 0.091 -2.175 -1.004
Br4 -0.401 0.101 0.031 1.601 -2.273 -2.296
O5 -0.737 -0.031 -0.908 0.525 -1.296 0.049
C6 0.091 0.032 0.190 0.244 0.016 -0.202
O7 -0.023 0.022 -0.017 -0.332 0.397 -1.177
C8 0.005 0.039 -0.008 0.781 0.853 0.935
C9 0.027 -0.042 0.006 0.399 2.255 0.850
C10 -0.022 0.039 -0.003 0.086 3.416 0.783
C11 -0.015 -0.009 -0.011 -0.306 4.818 0.688
H12 -0.024 -0.016 -0.006 -1.245 -5.238 -0.113
H13 -0.010 -0.020 0.013 -1.935 -3.881 -1.163
H14 0.041 0.251 -0.116 0.800 -3.914 0.244
H15 -2.989 1.297 -1.787 -0.707 -1.848 -1.506
H16 -0.002 -0.001 0.007 0.439 0.405 1.868
H17 0.014 0.000 0.001 1.866 0.742 0.924
H18 0.012 0.000 0.009 -0.967 4.970 -0.163
H19 -0.004 0.007 0.006 -0.830 5.132 1.588
H20 0.008 0.006 -0.004 0.567 5.455 0.561

Bond to hydrogen, length, relaxed length, force on H away from its neighbour:
C1–H12 1.080 1.080 0.015
C1–H13 1.082 1.082 -0.007
C2–H14 1.082 1.082 -0.119
C3–H15 0.998 1.085 3.714
C8–H16 1.090 1.090 0.007
C8–H17 1.091 1.091 0.014
C11–H18 1.088 1.088 -0.014
C11–H19 1.088 1.088 0.009
C11–H20 1.088 1.088 0.010

**N#CCC(=O)/C=C\CN**

Energy above the relaxed shape: 4.627 eV

atom Fx Fy Fz x y z
N1 3.189 1.838 -1.903 -0.727 -2.728 2.885
C2 -1.387 -1.091 1.568 0.213 -2.215 2.349
C3 -2.503 -3.601 -0.517 1.440 -1.634 1.620
C4 0.139 0.172 -6.323 0.990 -0.652 0.610
O5 -1.197 0.610 3.053 1.606 -0.710 -0.507
C6 7.477 -2.922 -4.588 -0.306 0.202 0.745
C7 5.111 -3.557 -3.012 -0.702 1.036 -0.142
C8 -8.408 -4.422 -3.494 -0.245 1.176 -1.489
N9 -4.985 -3.648 4.997 -1.256 1.980 -2.330
H10 1.388 0.878 1.981 2.146 -1.202 2.227
H11 -0.772 1.742 0.482 1.936 -2.554 1.125
H12 -3.732 -0.474 8.132 -0.474 -0.035 1.627
H13 -8.638 6.356 3.207 -1.380 1.495 0.235
H14 7.788 4.157 -0.705 0.511 1.708 -1.548
H15 0.878 1.260 0.061 -0.208 0.122 -1.883
H16 1.599 0.931 -3.244 -1.127 2.361 -3.182
H17 4.055 1.771 0.306 -2.309 1.461 -2.389

Bond to hydrogen, length, relaxed length, force on H away from its neighbour:
C3–H10 1.026 1.092 2.496
C3–H11 1.156 1.087 -1.923
C6–H12 0.929 1.080 8.520
C7–H13 0.901 1.086 11.075
C8–H14 0.926 1.092 8.789
C8–H15 1.126 1.092 -1.172
N9–H16 0.942 1.010 3.529
N9–H17 1.175 1.011 -4.430

**CO/C(CC(=O)O)=N\CCC(=O)O**

Energy above the relaxed shape: 1.663 eV

atom Fx Fy Fz x y z
C1 1.375 -2.750 2.842 -0.356 -1.315 2.362
O2 -2.124 0.001 0.707 0.163 -0.872 1.123
C3 2.100 0.171 0.066 -0.834 -0.498 0.224
C4 -0.718 -2.363 0.126 -2.274 -0.494 0.621
C5 0.762 0.863 1.565 -3.325 -0.143 -0.464
O6 -0.021 -0.208 -0.725 -4.473 -0.120 -0.109
O7 -5.613 0.216 -0.405 -2.870 0.253 -1.632
N8 -4.585 -0.121 -0.666 -0.391 -0.121 -0.896
C9 4.011 1.042 0.229 0.909 -0.163 -1.266
C10 3.365 -4.963 -1.330 1.578 1.157 -0.680
C11 -0.173 -1.145 -1.415 3.086 1.163 -1.123
O12 -1.949 1.977 2.159 3.710 0.379 -1.869
O13 -2.388 -0.286 0.855 3.656 2.262 -0.604
H14 0.443 -0.133 -0.992 -0.981 -0.624 2.975
H15 0.630 1.809 -0.372 -0.891 -2.346 2.321
H16 -1.509 0.732 -1.393 0.563 -1.575 3.043
H17 -0.068 0.083 -0.332 -2.449 0.113 1.514
H18 0.751 1.855 -0.490 -2.597 -1.573 0.946
H19 4.878 -0.377 0.068 -1.974 0.205 -1.695
H20 0.419 -0.725 0.526 1.436 -0.984 -0.831
H21 -0.701 0.631 0.428 1.134 -0.285 -2.344
H22 -0.392 0.120 0.796 1.590 1.168 0.382
H23 -1.632 3.315 -1.263 1.114 1.920 -1.125
H24 3.138 0.257 -0.982 4.502 2.245 -0.948

Bond to hydrogen, length, relaxed length, force on H away from its neighbour:
C1–H14 1.115 1.088 -0.876
C1–H15 1.162 1.088 -1.882
C1–H16 1.173 1.084 -2.153
C4–H17 1.094 1.092 -0.214
C4–H18 1.172 1.090 -2.050
O7–H19 0.899 0.995 4.874
C9–H20 1.068 1.091 0.978
C9–H21 1.108 1.086 -0.628
C10–H22 1.062 1.089 0.793
C10–H23 0.998 1.092 3.857
O13–H24 0.913 0.966 3.271